Bond strengths (calculated, isolated molecules, 298.15 K, some bonds left out, ±2 kJ/mol)

**CC(=O)Oc1cc(C(C)(C)C)c(C2CC2)o1**

bond	radicals formed	bond dissociation enthalpy (kJ/mol)
C-O	acetyl radical (C[C]=O) + CC(C)(C)c1cc([O])oc1C1CC1	210
C-C	C[C](C)c1cc(OC(C)=O)oc1C1CC1 + methyl radical ([CH3])	318
C-H	CC(=O)Oc1cc(C(C)(C)C)c([C]2CC2)o1 + hydrogen atom ([H])	390
C-C	methyl radical ([CH3]) + CC(C)(C)c1cc(O[C]=O)oc1C1CC1	393
C-H	[CH2]C(=O)Oc1cc(C(C)(C)C)c(C2CC2)o1 + hydrogen atom ([H])	407
C-H	[CH2]C(C)(C)c1cc(OC(C)=O)oc1C1CC1 + hydrogen atom ([H])	427
C-C	CC(=O)Oc1c[c]c(C2CC2)o1 + tert-butyl radical (C[C](C)C)	438
C-O	CC([O])=O + CC(C)(C)c1c[c]oc1C1CC1	442
C-H	CC(=O)Oc1cc(C(C)(C)C)c(C2[CH]C2)o1 + hydrogen atom ([H])	451
C-C	CC(=O)Oc1cc(C(C)(C)C)[c]o1 + [CH]1CC1	499
C-H	CC(=O)Oc1[c]c(C(C)(C)C)c(C2CC2)o1 + hydrogen atom ([H])	501

**CCC=[O+][O-]**

bond	radicals formed	bond dissociation enthalpy (kJ/mol)
C-C	methyl radical ([CH3]) + [CH2]C=[O+][O-]	235
C-H	C[CH]C=[O+][O-] + hydrogen atom ([H])	275
C-H	[CH2]CC=[O+][O-] + hydrogen atom ([H])	426
C-H	CC[C]=[O+][O-] + hydrogen atom ([H])	451

**BrC1C=COC=C1**

bond	radicals formed	bond dissociation enthalpy (kJ/mol)
C-Br	bromine atom ([Br]) + [CH]1C=COC=C1	202
C-H	Br[C]1C=COC=C1 + hydrogen atom ([H])	333
C-H	BrC1C=[C]OC=C1 + hydrogen atom ([H])	479
C-H	BrC1[C]=COC=C1 + hydrogen atom ([H])	482

**NC#CC1CCCCC1**

bond	radicals formed	bond dissociation enthalpy (kJ/mol)
N-H	[NH]C#CC1CCCCC1 + hydrogen atom ([H])	355
C-H	NC#C[C]1CCCCC1 + hydrogen atom ([H])	362
C-H	NC#CC1C[CH]CCC1 + hydrogen atom ([H])	414
C-H	NC#CC1CC[CH]CC1 + hydrogen atom ([H])	415
C-H	NC#CC1[CH]CCCC1 + hydrogen atom ([H])	418
C-C	[C]#CN + [CH]1CCCCC1	451
C-N	amino radical ([NH2]) + [C]#CC1CCCCC1	497

**FC#CCC1CO1**

bond	radicals formed	bond dissociation enthalpy (kJ/mol)
C-C	[CH2]C#CF + [CH]1CO1	359
C-H	FC#C[CH]C1CO1 + hydrogen atom ([H])	373
C-H	FC#CC[C]1CO1 + hydrogen atom ([H])	432
C-H	FC#CCC1[CH]O1 + hydrogen atom ([H])	436
C-C	[C]#CF + [CH2]C1CO1	506
C-F	fluorine atom ([F]) + [C]#CCC1CO1	539

**C=CC(OCC=CF)C1CC1**

bond	radicals formed	bond dissociation enthalpy (kJ/mol)
C-O	C=CC([O])C1CC1 + [CH2]C=CF	299
C-O	C=C[CH]C1CC1 + [O]CC=CF	300
C-C	C=C[CH]OCC=CF + [CH]1CC1	341
C-H	C=CC(O[CH]C=CF)C1CC1 + hydrogen atom ([H])	342
C-H	C=C[C](OCC=CF)C1CC1 + hydrogen atom ([H])	344
C-C	vinyl radical ([CH]=C) + FC=CCO[CH]C1CC1	401
C-C	[CH2]OC(C=C)C1CC1 + [CH]=CF	423
C-H	C=CC(OCC=CF)[C]1CC1 + hydrogen atom ([H])	451
C-H	C=CC(OCC=CF)C1[CH]C1 + hydrogen atom ([H])	457
C-H	C=[C]C(OCC=CF)C1CC1 + hydrogen atom ([H])	458
C-H	[CH]=CC(OCC=CF)C1CC1 + hydrogen atom ([H])	466
C-H	C=CC(OC[C]=CF)C1CC1 + hydrogen atom ([H])	470
C-H	C=CC(OCC=[C]F)C1CC1 + hydrogen atom ([H])	471
C-F	[CH]=CCOC(C=C)C1CC1 + fluorine atom ([F])	519

**Cc1ccc(C(=O)CC=O)cc1**

bond	radicals formed	bond dissociation enthalpy (kJ/mol)
C-C	Cc1ccc([C]=O)cc1 + [CH2]C=O	316
C-C	[CH2]C(=O)c1ccc(C)cc1 + formyl radical ([CH]=O)	321
C-H	[CH2]c1ccc(C(=O)CC=O)cc1 + hydrogen atom ([H])	373
C-H	Cc1ccc(C(=O)C[C]=O)cc1 + hydrogen atom ([H])	376
C-H	Cc1ccc(C(=O)[CH]C=O)cc1 + hydrogen atom ([H])	377
C-C	Cc1cc[c]cc1 + O=[C]CC=O	417
C-C	methyl radical ([CH3]) + O=CCC(=O)c1cc[c]cc1	435
C-H	Cc1c[c]c(C(=O)CC=O)cc1 + hydrogen atom ([H])	469
C-H	Cc1[c]cc(C(=O)CC=O)cc1 + hydrogen atom ([H])	473

**CN(C)c1ccc2cccc(S(C)(=O)=O)c2c1**

bond	radicals formed	bond dissociation enthalpy (kJ/mol)
C-N	methyl radical ([CH3]) + C[N]c1ccc2cccc(S(C)(=O)=O)c2c1	295
C-S	CN(C)c1ccc2cccc([S](=O)=O)c2c1 + methyl radical ([CH3])	301
C-S	CN(C)c1ccc2ccc[c]c2c1 + C[S](=O)=O	349
C-H	[CH2]N(C)c1ccc2cccc(S(C)(=O)=O)c2c1 + hydrogen atom ([H])	377
C-N	C[N]C + CS(=O)(=O)c1cccc2cc[c]cc12	404
C-H	[CH2]S(=O)(=O)c1cccc2ccc(N(C)C)cc12 + hydrogen atom ([H])	436
C-H	CN(C)c1[c]cc2cccc(S(C)(=O)=O)c2c1 + hydrogen atom ([H])	464
C-H	CN(C)c1[c]c2c(S(C)(=O)=O)cccc2cc1 + hydrogen atom ([H])	466
C-H	CN(C)c1c[c]c2cccc(S(C)(=O)=O)c2c1 + hydrogen atom ([H])	472
C-H	CN(C)c1ccc2[c]ccc(S(C)(=O)=O)c2c1 + hydrogen atom ([H])	472
C-H	CN(C)c1ccc2c[c]cc(S(C)(=O)=O)c2c1 + hydrogen atom ([H])	475
C-H	CN(C)c1ccc2cc[c]c(S(C)(=O)=O)c2c1 + hydrogen atom ([H])	479